**Conformers of CS(=O)(=O)[C@H]1COC(=O)[C@H]1c1ccc(N)cc1, calculated (isolated molecules, atoms numbered as in the SMILES, hydrogens last, ±0.004 eV)**

conformer,shape,ΔE (eV)
1,C1-S2-C5-C6 173°; C8-C10-C11-C12 30°; C13-C14-N15-H27 -157°,0.000
2,C1-S2-C5-C6 -56°; C8-C10-C11-C12 -151°; C13-C14-N15-H27 26°,0.022
3,C1-S2-C5-C6 -68°; C8-C10-C11-C12 -171°; C13-C14-N15-H27 -28°,0.093
4,C1-S2-C5-C6 74°; C8-C10-C11-C12 -151°; C13-C14-N15-H27 -26°,0.117
5,C1-S2-C5-C6 -172°; C8-C10-C11-C12 -125°; C13-C14-N15-H27 158°,0.119